Computed positions (Å), relaxed molecules. Atoms in the order of the SMILES, hydrogens last

C#CC/C=C/C=N\CN

19
C#CC/C=C/C=N\CN
C 4.222 -0.710 1.707
C 3.213 -0.054 1.676
C 1.968 0.715 1.635
C 0.785 -0.157 1.333
C -0.068 0.058 0.325
C -1.204 -0.835 0.095
N -2.096 -0.750 -0.814
C -2.024 0.357 -1.768
N -3.071 0.321 -2.761
H 5.117 -1.281 1.730
H 2.049 1.506 0.890
H 1.827 1.200 2.605
H 0.633 -1.010 1.985
H 0.083 0.902 -0.337
H -1.290 -1.669 0.790
H -1.064 0.340 -2.288
H -2.097 1.307 -1.233
H -3.970 0.314 -2.297
H -3.015 -0.550 -3.273

CP(C)CC[C@H](N)Br

21
CP(C)CC[C@H](N)Br
C -0.957 -2.243 -1.580
P -1.048 -0.628 -0.716
C -0.869 0.491 -2.164
C 0.686 -0.570 -0.079
C 1.000 0.694 0.713
C 0.169 0.886 1.964
N 0.413 2.133 2.571
Br 0.551 -0.670 3.218
H -0.079 -2.307 -2.227
H -0.916 -3.046 -0.844
H -1.852 -2.385 -2.184
H -0.734 1.519 -1.829
H -0.023 0.206 -2.792
H -1.780 0.456 -2.761
H 1.377 -0.656 -0.921
H 0.830 -1.447 0.555
H 0.823 1.579 0.096
H 2.056 0.708 0.993
H -0.892 0.749 1.781
H 1.388 2.258 2.804
H -0.143 2.271 3.401